Enthalpies of homolysis (computed, isolated molecules, 298.15 K, machine-learned potential, ±0.5 kcal/mol)

ClCCCCCl

| bond | radicals formed | enthalpy of homolysis (kcal/mol) |
| --- | --- | --- |
| C-Cl | [Cl] + [CH2]CCCCl | 85.3 |
| C-C | [CH2]Cl + [CH2]CCCl | 89.3 |
| C-C | [CH2]CCl + [CH2]CCl | 89.4 |
| C-H | Cl[CH]CCCCl + [H] | 97.4 |
| C-H | ClC[CH]CCCl + [H] | 98.6 |

ClCCCCOc1ccccc1

| bond | radicals formed | enthalpy of homolysis (kcal/mol) |
| --- | --- | --- |
| C-Cl | [Cl] + [CH2]CCCOc1ccccc1 | 85.4 |
| C-C | [CH2]Cl + [CH2]CCOc1ccccc1 | 89.2 |
| C-C | [CH2]CCl + [CH2]COc1ccccc1 | 90.7 |
| C-C | [CH2]CCCl + [CH2]Oc1ccccc1 | 88.9 |
| C-O | [CH2]CCCCl + [O]c1ccccc1 | 67.8 |
| C-O | [O]CCCCCl + [c]1ccccc1 | 102.1 |
| C-H | Cl[CH]CCCOc1ccccc1 + [H] | 97.4 |
| C-H | ClC[CH]CCOc1ccccc1 + [H] | 98.4 |
| C-H | ClCC[CH]COc1ccccc1 + [H] | 101.0 |
| C-H | ClCCC[CH]Oc1ccccc1 + [H] | 96.2 |
| C-H | ClCCCCOc1[c]cccc1 + [H] | 112.6 |
| C-H | ClCCCCOc1c[c]ccc1 + [H] | 112.4 |
| C-H | ClCCCCOc1cc[c]cc1 + [H] | 113.7 |

Clc1ccc(CCCc2cccs2)cc1

| bond | radicals formed | enthalpy of homolysis (kcal/mol) |
| --- | --- | --- |
| C-Cl | [Cl] + [c]1ccc(CCCc2cccs2)cc1 | 97.2 |
| C-C | Clc1cc[c]cc1 + [CH2]CCc1cccs1 | 104.7 |
| C-C | [CH2]c1ccc(Cl)cc1 + [CH2]Cc1cccs1 | 78.8 |
| C-C | [CH2]Cc1ccc(Cl)cc1 + [CH2]c1cccs1 | 76.5 |
| C-C | [CH2]CCc1ccc(Cl)cc1 + [c]1cccs1 | 109.3 |
| C-H | Clc1[c]cc(CCCc2cccs2)cc1 + [H] | 114.2 |
| C-H | Clc1c[c]c(CCCc2cccs2)cc1 + [H] | 112.4 |
| C-H | Clc1ccc([CH]CCc2cccs2)cc1 + [H] | 88.0 |
| C-H | Clc1ccc(C[CH]Cc2cccs2)cc1 + [H] | 99.7 |
| C-H | Clc1ccc(CC[CH]c2cccs2)cc1 + [H] | 86.2 |
| C-H | Clc1ccc(CCCc2[c]ccs2)cc1 + [H] | 115.3 |
| C-H | Clc1ccc(CCCc2c[c]cs2)cc1 + [H] | 115.3 |
| C-H | Clc1ccc(CCCc2cc[c]s2)cc1 + [H] | 117.5 |

FC(F)(F)CCCC1CC1

| bond | radicals formed | enthalpy of homolysis (kcal/mol) |
| --- | --- | --- |
| C-F | [F] + F[C](F)CCCC1CC1 | 128.0 |
| C-C | F[C](F)F + [CH2]CCC1CC1 | 101.9 |
| C-C | [CH2]C(F)(F)F + [CH2]CC1CC1 | 93.2 |
| C-C | [CH2]CC(F)(F)F + [CH2]C1CC1 | 87.5 |
| C-C | [CH2]CCC(F)(F)F + [CH]1CC1 | 98.7 |
| C-H | FC(F)(F)[CH]CCC1CC1 + [H] | 102.1 |
| C-H | FC(F)(F)C[CH]CC1CC1 + [H] | 99.7 |
| C-H | FC(F)(F)CC[CH]C1CC1 + [H] | 97.4 |
| C-H | FC(F)(F)CCC[C]1CC1 + [H] | 106.0 |
| C-H | FC(F)(F)CCCC1[CH]C1 + [H] | 108.9 |